# Reaction thermochemistry (calculated, gas phase, 298.15 K, ±0.6 kcal/mol)

| reaction | heat of reaction (kcal/mol) |
| --- | --- |
| O=CCCC1CO1 + water, O → OC(O)CCC1CO1 | -7.7 |
| O=CCCC=O + methane, C → formaldehyde, C=O + CCCC=O | 11.6 |
| O=CCCCC(=O)O + methylamine, CN → CN=CCCCC(=O)O + water, O | -4.6 |
| O=CCCCCO → O=CCCCC=O + hydrogen, [H][H] | 15.6 |
| O=CCCc1ccc([N+](=O)[O-])cc1 + hydrogen peroxide, OO → O=C(O)CCc1ccc([N+](=O)[O-])cc1 + water, O | -88.9 |
| O=CCCc1ccccc1 + methane, C → formaldehyde, C=O + CCCc1ccccc1 | 10.8 |
| O=NOCCBr + ammonia, N → NCCON=O + hydrogen bromide, Br | 3.8 |
| O=[N+]([O-])CCCc1ccccc1 + methane, C → CC[N+](=O)[O-] + ethylbenzene, CCc1ccccc1 | 4.1 |